**Computed conformers (gas phase, atoms numbered as in the SMILES, hydrogens last, ±0.4 kJ/mol)**

O=[N+]([O-])[C@@H]1CSC[C@H]2CCS[C@@H](NS(=O)(=O)c3cc[nH]c3)[C@@H]21

{"conformer": "1", "shape": "O1-N2-C4-C5 46°; S11-C12-N13-S14 -145°; C12-N13-S14-O15 178°; N13-S14-C17-C18 84°", "delta_e_kj_per_mol": 0.0}
{"conformer": "2", "shape": "O1-N2-C4-C5 -70°; S11-C12-N13-S14 -109°; C12-N13-S14-O15 168°; N13-S14-C17-C18 -88°", "delta_e_kj_per_mol": 3.3}
{"conformer": "3", "shape": "O1-N2-C4-C5 -55°; S11-C12-N13-S14 -126°; C12-N13-S14-O15 170°; N13-S14-C17-C18 -57°", "delta_e_kj_per_mol": 6.7}
{"conformer": "4", "shape": "O1-N2-C4-C5 40°; S11-C12-N13-S14 -166°; C12-N13-S14-O15 136°; N13-S14-C17-C18 89°", "delta_e_kj_per_mol": 7.8}
{"conformer": "5", "shape": "O1-N2-C4-C5 2°; S11-C12-N13-S14 -94°; C12-N13-S14-O15 -176°; N13-S14-C17-C18 74°", "delta_e_kj_per_mol": 9.9}

CC(=O)N[C@@]12CCC[C@@H](P(C)C)C[C@H]1[C@@H](C=O)NCC2

{"conformer": "1", "shape": "C1-C2-N4-C5 177°; C2-N4-C5-C6 57°; C8-C9-P10-C11 46°; C14-C15-C16-O17 9°; N4 on C5 axial; C6 on C5 equatorial; C13 on C14 equatorial; C16 on C15 axial; hydrogen bond N4-H···O17 1.94 Å", "delta_e_kj_per_mol": 0.0}
{"conformer": "2", "shape": "C1-C2-N4-C5 176°; C2-N4-C5-C6 61°; C8-C9-P10-C11 -77°; C14-C15-C16-O17 4°; N4 on C5 axial; C6 on C5 equatorial; C13 on C14 equatorial; C16 on C15 axial; hydrogen bond N4-H···O17 1.95 Å", "delta_e_kj_per_mol": 0.7}
{"conformer": "3", "shape": "C1-C2-N4-C5 174°; C2-N4-C5-C6 -46°; C8-C9-P10-C11 85°; C14-C15-C16-O17 139°; N4 on C5 axial; C6 on C5 equatorial; C13 on C14 equatorial; C16 on C15 axial", "delta_e_kj_per_mol": 6.7}
{"conformer": "4", "shape": "C1-C2-N4-C5 180°; C2-N4-C5-C6 59°; C8-C9-P10-C11 62°; C14-C15-C16-O17 -3°; N4 on C5 axial; C6 on C5 equatorial; C13 on C14 equatorial; C16 on C15 axial; hydrogen bond N4-H···O17 1.93 Å", "delta_e_kj_per_mol": 6.8}
{"conformer": "5", "shape": "C1-C2-N4-C5 -178°; C2-N4-C5-C6 58°; C8-C9-P10-C11 -172°; C14-C15-C16-O17 -5°; N4 on C5 axial; C6 on C5 equatorial; C13 on C14 equatorial; C16 on C15 axial; hydrogen bond N4-H···O17 1.95 Å", "delta_e_kj_per_mol": 7.5}

CC(=O)N[C@@]12CCC[C@@H](P(C)C)C[C@H]1[C@H](C=O)NCC2

{"conformer": "1", "shape": "C1-C2-N4-C5 180°; C2-N4-C5-C6 59°; C8-C9-P10-C11 -161°; C14-C15-C16-O17 118°; N4 on C5 axial; C6 on C5 equatorial; C13 on C14 equatorial; C16 on C15 equatorial", "delta_e_kj_per_mol": 0.0}
{"conformer": "2", "shape": "C1-C2-N4-C5 -177°; C2-N4-C5-C6 57°; C8-C9-P10-C11 -39°; C14-C15-C16-O17 127°; N4 on C5 axial; C6 on C5 equatorial; C13 on C14 equatorial; C16 on C15 equatorial", "delta_e_kj_per_mol": 6.8}
{"conformer": "3", "shape": "C1-C2-N4-C5 -178°; C2-N4-C5-C6 -163°; C8-C9-P10-C11 -176°; C14-C15-C16-O17 -145°; N4 on C5 axial; C6 on C5 equatorial; C13 on C14 equatorial; C16 on C15 equatorial", "delta_e_kj_per_mol": 17.6}
{"conformer": "4", "shape": "C1-C2-N4-C5 163°; C2-N4-C5-C6 49°; C8-C9-P10-C11 61°; C14-C15-C16-O17 -135°; hydrogen bond N4-H···N18 2.22 Å", "delta_e_kj_per_mol": 18.8}
{"conformer": "5", "shape": "C1-C2-N4-C5 -176°; C2-N4-C5-C6 172°; C8-C9-P10-C11 70°; C14-C15-C16-O17 2°; hydrogen bond N18-H···O3 2.21 Å", "delta_e_kj_per_mol": 19.3}

O=C(O)CC/C(O)=C\C(F)(F)F

{"conformer": "1", "shape": "O1-C2-O3-H13 -1°; O1-C2-C4-C5 -8°; C2-C4-C5-C6 76°; C4-C5-C6-O7 -75°; C5-C6-O7-H18 11°; hydrogen bond O7-H···O1 1.84 Å", "delta_e_kj_per_mol": 0.0}
{"conformer": "2", "shape": "O1-C2-O3-H13 0°; O1-C2-C4-C5 6°; C2-C4-C5-C6 -175°; C4-C5-C6-O7 73°; C5-C6-O7-H18 -178°", "delta_e_kj_per_mol": 14.4}

C#Cc1c([N+](=O)[O-])cc(N)nc1SC

{"conformer": "1", "shape": "C3-C4-N5-O6 -38°; C8-C9-N10-H17 -166°; N11-C12-S13-C14 1°", "delta_e_kj_per_mol": 0.0}
{"conformer": "2", "shape": "C3-C4-N5-O6 -44°; C8-C9-N10-H17 24°; N11-C12-S13-C14 -144°", "delta_e_kj_per_mol": 22.1}

COCn1ncnc1C(=O)O[C@@H](C(F)F)[P@@](C)CSC

{"conformer": "1", "shape": "C1-O2-C3-N4 74°; O2-C3-N4-N5 81°; N7-C8-C9-O10 162°; C8-C9-O11-C12 180°; C9-O11-C12-C13 120°", "delta_e_kj_per_mol": 0.0}
{"conformer": "2", "shape": "C1-O2-C3-N4 67°; O2-C3-N4-N5 -111°; N7-C8-C9-O10 8°; C8-C9-O11-C12 -169°; C9-O11-C12-C13 120°", "delta_e_kj_per_mol": 2.0}
{"conformer": "3", "shape": "C1-O2-C3-N4 -68°; O2-C3-N4-N5 101°; N7-C8-C9-O10 153°; C8-C9-O11-C12 176°; C9-O11-C12-C13 124°", "delta_e_kj_per_mol": 4.5}
{"conformer": "4", "shape": "C1-O2-C3-N4 158°; O2-C3-N4-N5 106°; N7-C8-C9-O10 165°; C8-C9-O11-C12 171°; C9-O11-C12-C13 117°", "delta_e_kj_per_mol": 6.1}
{"conformer": "5", "shape": "C1-O2-C3-N4 -161°; O2-C3-N4-N5 -102°; N7-C8-C9-O10 -173°; C8-C9-O11-C12 177°; C9-O11-C12-C13 86°", "delta_e_kj_per_mol": 9.6}